Bond strengths of COC(=O)CC=CCC(C)(C)C, computed (isolated molecules, 298.15 K, ±0.5 kcal/mol)

| bond | radicals formed | bond dissociation enthalpy (kcal/mol) |
| --- | --- | --- |
| C-O | methyl radical, [CH3] + CC(C)(C)CC=CCC([O])=O | 87.1 |
| C-O | methoxy radical, C[O] + CC(C)(C)CC=CC[C]=O | 99.9 |
| C-C | CO[C]=O + [CH2]C=CCC(C)(C)C | 78.6 |
| C-C | [CH2]C(=O)OC + [CH]=CCC(C)(C)C | 97.2 |
| C-C | [CH]=CCC(=O)OC + [CH2]C(C)(C)C | 101.9 |
| C-C | [CH2]C=CCC(=O)OC + tert-butyl radical, C[C](C)C | 72.6 |
| C-C | COC(=O)CC=CC[C](C)C + methyl radical, [CH3] | 87.9 |
| C-H | [CH2]OC(=O)CC=CCC(C)(C)C + hydrogen atom, [H] | 99.4 |
| C-H | COC(=O)[CH]C=CCC(C)(C)C + hydrogen atom, [H] | 80.6 |
| C-H | COC(=O)C[C]=CCC(C)(C)C + hydrogen atom, [H] | 109.7 |
| C-H | COC(=O)CC=[C]CC(C)(C)C + hydrogen atom, [H] | 107.8 |
| C-H | COC(=O)CC=C[CH]C(C)(C)C + hydrogen atom, [H] | 88.4 |
| C-H | [CH2]C(C)(C)CC=CCC(=O)OC + hydrogen atom, [H] | 102.5 |